## Acidities, computed (gas phase, 298.15 K, ±2 kJ/mol)

### COc1ccc(C(N)=O)s1

ion formed,atom,deprotonation enthalpy (kJ/mol)
COc1ccc(C([NH-])=O)s1,N,1477.3

### COc1ccc(O)s1

ion formed,atom,deprotonation enthalpy (kJ/mol)
COc1ccc([O-])s1,O,1417.7

### COc1ccc(S)s1

ion formed,atom,deprotonation enthalpy (kJ/mol)
COc1ccc([S-])s1,S,1413.0

### CS(=O)(=O)c1ccc(-c2ccccc2)s1

ion formed,atom,deprotonation enthalpy (kJ/mol)
[CH2-]S(=O)(=O)c1ccc(-c2ccccc2)s1,C,1504.2

### CS(=O)(=O)c1ccc(C(N)=O)s1

ion formed,atom,deprotonation enthalpy (kJ/mol)
CS(=O)(=O)c1ccc(C([NH-])=O)s1,N,1425.2
[CH2-]S(=O)(=O)c1ccc(C(N)=O)s1,C,1482.8

### CS(=O)(=O)c1ccc(CN)s1

ion formed,atom,deprotonation enthalpy (kJ/mol)
[CH2-]S(=O)(=O)c1ccc(CN)s1,C,1509.4
CS(=O)(=O)c1ccc(C[NH-])s1,N,1571.5

### CS(=O)(=O)c1ccc(Cc2ccccc2)s1

ion formed,atom,deprotonation enthalpy (kJ/mol)
[CH2-]S(=O)(=O)c1ccc(Cc2ccccc2)s1,C,1511.7

### CS(=O)(=O)c1ccc(O)s1

ion formed,atom,deprotonation enthalpy (kJ/mol)
CS(=O)(=O)c1ccc([O-])s1,O,1331.1
[CH2-]S(=O)(=O)c1ccc(O)s1,C,1514.0